Electron affinities of radicals (calculated, isolated molecules, 298.15 K, ±0.5 kcal/mol)

radical: anion, electron affinity (kcal/mol)
[CH2]S(=O)(=O)C1CNCN1: [CH2-]S(=O)(=O)C1CNCN1, 55.8
CS(=O)(=O)[C]1CNCN1: CS(=O)(=O)[C-]1CNCN1, 33.0
CS(=O)(=O)C1C[N]CN1: CS(=O)(=O)C1C[N-]CN1, 36.3
[CH2]S(=O)(=O)C1CNCO1: [CH2-]S(=O)(=O)C1CNCO1, 55.7
CS(=O)(=O)[C]1CNCO1: CS(=O)(=O)[C-]1CNCO1, 40.5
CS(=O)(=O)C1C[N]CO1: CS(=O)(=O)C1C[N-]CO1, 43.7
[CH2]S(=O)(=O)C1CNCS1: [CH2-]S(=O)(=O)C1CNCS1, 60.3
CS(=O)(=O)[C]1CNCS1: CS(=O)(=O)[C-]1CNCS1, 47.1
[CH2]S(=O)(=O)C1NCCS1: [CH2-]S(=O)(=O)C1NCCS1, 57.7
CS(=O)(=O)[C]1NCCS1: CS(=O)(=O)[C-]1NCCS1, 37.5
CS(=O)(=O)C1[N]CCS1: CS(=O)(=O)C1[N-]CCS1, 53.3
[CH2]S(=O)(=O)c1cnns1: [CH2-]S(=O)(=O)c1cnns1, 70.2
[CH2]S(=O)(=O)c1cnoc1: [CH2-]S(=O)(=O)c1cnoc1, 62.1